Calculated dissociation curves (gas phase, molecules kept rigid in the shapes that they have in contact, zero with the same shapes far apart, ±0.4 kJ/mol)

CC/C=C/C[SiH3] and CO, C···H

| distance (Å) | energy (kJ/mol) |
| --- | --- |
| 1.97 | -8 |
| 2.17 | -16 |
| 2.37 | -18 |
| 2.57 | -17 |
| 2.77 | -15 |
| 3.07 | -11 |
| 3.37 | -8 |
| 3.87 | -5 |
| 4.37 | -3 |
| 5.37 | -1 |
| 6.37 | 0 |
| 8.37 | 0 |

NC1C=CC=C1 and Clc1ccccc1, C···Cl

| distance (Å) | energy (kJ/mol) |
| --- | --- |
| 3.08 | -9 |
| 3.28 | -17 |
| 3.48 | -19 |
| 3.68 | -18 |
| 3.88 | -15 |
| 4.18 | -12 |
| 4.48 | -9 |
| 4.98 | -5 |
| 5.48 | -3 |
| 6.48 | -1 |
| 7.48 | -1 |
| 9.48 | 0 |

C[C@@H]1C=CC1 and COC, C···C

| distance (Å) | energy (kJ/mol) |
| --- | --- |
| 3.15 | -4 |
| 3.35 | -10 |
| 3.55 | -11 |
| 3.75 | -11 |
| 3.95 | -9 |
| 4.25 | -7 |
| 4.55 | -5 |
| 5.05 | -3 |
| 5.55 | -2 |
| 6.55 | -1 |
| 7.55 | 0 |
| 9.55 | 0 |

CC(=S)[S@@](C)=O and O=c1cccc[nH]1, O···H

| distance (Å) | energy (kJ/mol) |
| --- | --- |
| 1.38 | -31 |
| 1.58 | -61 |
| 1.78 | -68 |
| 1.98 | -64 |
| 2.18 | -57 |
| 2.48 | -44 |
| 2.78 | -34 |
| 3.28 | -21 |
| 3.78 | -14 |
| 4.78 | -7 |
| 5.78 | -3 |
| 7.78 | -1 |

N[C@@H]1CN1C=O and O=c1cc[nH]c(=O)[nH]1, N···H

| distance (Å) | energy (kJ/mol) |
| --- | --- |
| 1.48 | -22 |
| 1.68 | -47 |
| 1.88 | -52 |
| 2.08 | -49 |
| 2.28 | -43 |
| 2.58 | -32 |
| 2.88 | -24 |
| 3.38 | -14 |
| 3.88 | -8 |
| 4.88 | -3 |
| 5.88 | -1 |
| 7.88 | -1 |

C=C[C@@H]1C[C@@H]1Cl and S, Cl···S

| distance (Å) | energy (kJ/mol) |
| --- | --- |
| 3.55 | -9 |
| 3.75 | -14 |
| 3.95 | -15 |
| 4.15 | -14 |
| 4.35 | -13 |
| 4.65 | -11 |
| 4.95 | -8 |
| 5.45 | -5 |
| 5.95 | -3 |
| 6.95 | -1 |
| 7.95 | -1 |
| 9.95 | 0 |